Effects of one substituent, computed (isolated molecules, 298.15 K, from a machine-learned potential, ±2 kJ/mol)

Bond dissociation enthalpy

| substituent | molecule | product | bond dissociation enthalpy (kJ/mol) |
| --- | --- | --- | --- |
| H | FCCc1ccc(F)cc1 | F[CH]Cc1ccc(F)cc1 + [H] | 417.6 |
| aminomethyl | NCC(F)Cc1ccc(F)cc1 | NC[C](F)Cc1ccc(F)cc1 + [H] | 412.2 |
| chloro | Fc1ccc(CC(F)Cl)cc1 | F[C](Cl)Cc1ccc(F)cc1 + [H] | 411.5 |
| carboxy | O=C(O)C(F)Cc1ccc(F)cc1 | O=C(O)[C](F)Cc1ccc(F)cc1 + [H] | 381.9 |
| allyl | C=CCC(F)Cc1ccc(F)cc1 | C=CC[C](F)Cc1ccc(F)cc1 + [H] | 411.6 |
| mercapto | Fc1ccc(CC(F)S)cc1 | F[C](S)Cc1ccc(F)cc1 + [H] | 404.0 |

| substituent | molecule | product | bond dissociation enthalpy (kJ/mol) |
| --- | --- | --- | --- |
| difluoromethyl | O=C(COC(F)(F)F)OC(=O)CC(F)F | O=[C]COC(F)(F)F + [O]C(=O)CC(F)F | 381.5 |
| H | CC(=O)OC(=O)COC(F)(F)F | CC([O])=O + O=[C]COC(F)(F)F | 377.0 |
| methoxymethyl | COCCC(=O)OC(=O)COC(F)(F)F | COCCC([O])=O + O=[C]COC(F)(F)F | 381.1 |
| cyclobutyl | O=C(COC(F)(F)F)OC(=O)CC1CCC1 | O=[C]COC(F)(F)F + [O]C(=O)CC1CCC1 | 380.6 |
| dihydroxyboryl | O=C(COC(F)(F)F)OC(=O)CB(O)O | O=[C]COC(F)(F)F + [O]C(=O)CB(O)O | 374.4 |
| carbamoyl | NC(=O)CC(=O)OC(=O)COC(F)(F)F | NC(=O)CC([O])=O + O=[C]COC(F)(F)F | 381.8 |

Proton affinity

| substituent | molecule | product | proton affinity (kJ/mol) |
| --- | --- | --- | --- |
| vinyl | C=CCC(=O)OC[N+](=O)[O-] | C=CCC(=[OH+])OC[N+](=O)[O-] | 792.2 |
| ethynyl | C#CCC(=O)OC[N+](=O)[O-] | C#CCC(=[OH+])OC[N+](=O)[O-] | 783.2 |
| methylsulfonyl | CS(=O)(=O)CC(=O)OC[N+](=O)[O-] | CS(=O)(=O)CC(=[OH+])OC[N+](=O)[O-] | 792.7 |
| methoxy | COCC(=O)OC[N+](=O)[O-] | COCC(=[OH+])OC[N+](=O)[O-] | 800.1 |
| fluoro | O=C(CF)OC[N+](=O)[O-] | O=[N+]([O-])COC(=[OH+])CF | 754.4 |
| carboxy | O=C(O)CC(=O)OC[N+](=O)[O-] | O=C(O)CC(=[OH+])OC[N+](=O)[O-] | 816.2 |
| mercapto | O=C(CS)OC[N+](=O)[O-] | O=[N+]([O-])COC(=[OH+])CS | 769.0 |
| sulfooxy | O=C(COS(=O)(=O)O)OC[N+](=O)[O-] | O=[N+]([O-])COC(=[OH+])COS(=O)(=O)O | 767.5 |
| methylthio | CSCC(=O)OC[N+](=O)[O-] | CSCC(=[OH+])OC[N+](=O)[O-] | 787.7 |
| phenoxy | O=C(COc1ccccc1)OC[N+](=O)[O-] | O=[N+]([O-])COC(=[OH+])COc1ccccc1 | 794.1 |
| formyl | O=CCC(=O)OC[N+](=O)[O-] | O=CCC(=[OH+])OC[N+](=O)[O-] | 804.6 |
| trifluoromethyl | O=C(CC(F)(F)F)OC[N+](=O)[O-] | O=[N+]([O-])COC(=[OH+])CC(F)(F)F | 746.5 |
| bromo | O=C(CBr)OC[N+](=O)[O-] | O=[N+]([O-])COC(=[OH+])CBr | 766.1 |
| cyano | N#CCC(=O)OC[N+](=O)[O-] | N#CCC(=[OH+])OC[N+](=O)[O-] | 732.4 |
| phenyl | O=C(Cc1ccccc1)OC[N+](=O)[O-] | O=[N+]([O-])COC(=[OH+])Cc1ccccc1 | 810.4 |
| hydroxymethyl | O=C(CCO)OC[N+](=O)[O-] | O=[N+]([O-])COC(=[OH+])CCO | 822.3 |
| acetyl | CC(=O)CC(=O)OC[N+](=O)[O-] | CC(=O)CC(=[OH+])OC[N+](=O)[O-] | 805.1 |
| isopropyl | CC(C)CC(=O)OC[N+](=O)[O-] | CC(C)CC(=[OH+])OC[N+](=O)[O-] | 785.2 |
| H | CC(=O)OC[N+](=O)[O-] | CC(=[OH+])OC[N+](=O)[O-] | 770.7 |
| ethyl | CCCC(=O)OC[N+](=O)[O-] | CCCC(=[OH+])OC[N+](=O)[O-] | 782.7 |
| chloro | O=C(CCl)OC[N+](=O)[O-] | O=[N+]([O-])COC(=[OH+])CCl | 763.5 |
| cyclopropyl | O=C(CC1CC1)OC[N+](=O)[O-] | O=[N+]([O-])COC(=[OH+])CC1CC1 | 804.5 |
| benzyl | O=C(CCc1ccccc1)OC[N+](=O)[O-] | O=[N+]([O-])COC(=[OH+])CCc1ccccc1 | 819.6 |
| nitro | O=C(C[N+](=O)[O-])OC[N+](=O)[O-] | O=[N+]([O-])COC(=[OH+])C[N+](=O)[O-] | 760.7 |
| tert-butyl | CC(C)(C)CC(=O)OC[N+](=O)[O-] | CC(C)(C)CC(=[OH+])OC[N+](=O)[O-] | 792.8 |
| methyl | CCC(=O)OC[N+](=O)[O-] | CCC(=[OH+])OC[N+](=O)[O-] | 775.2 |
| hydroxy | O=C(CO)OC[N+](=O)[O-] | O=[N+]([O-])COC(=[OH+])CO | 782.2 |